Enthalpies of isomers (calculated, gas phase, 298.15 K)

C10H7NO (±0.2 kcal/mol):

| isomer | ΔH relative to the lowest isomer listed (kcal/mol) |
| --- | --- |
| N#C/C=C/c1cccc(C=O)c1 | 0.0 |
| N#C/C=C\c1cccc(C=O)c1 | 0.3 |

C9H12BrNOS (±0.2 kcal/mol):

| isomer | ΔH relative to the lowest isomer listed (kcal/mol) |
| --- | --- |
| C[S@](=O)[C@@H](Br)Cc1ccc(N)cc1 | 0.5 |
| C[S@](=O)[C@H](Br)Cc1ccc(N)cc1 | 0.0 |

C13H24FN (±0.7 kcal/mol):

| isomer | ΔH relative to the lowest isomer listed (kcal/mol) |
| --- | --- |
| CC(C)[C@H]1CNCC[C@H]2CC[C@@H](F)[C@@]21C | 0.0 |
| CN(C)[C@H]1C[C@H](F)[C@@H]2CCCCCC[C@@H]21 | 4.8 |

C14H13FO (±0.3 kcal/mol):

| isomer | ΔH relative to the lowest isomer listed (kcal/mol) |
| --- | --- |
| C#CC[C@H](/C=C/c1ccc(F)cc1)OC=C | 0.0 |
| C#CC[C@H](/C=C\c1ccc(F)cc1)OC=C | 0.9 |

C11H14N4O7 (±0.3 kcal/mol):

| isomer | ΔH relative to the lowest isomer listed (kcal/mol) |
| --- | --- |
| COc1c[nH]c(N(C(=O)O)C(=O)[C@H]2CCN[C@]2(O)[N+](=O)[O-])c1 | 2.6 |
| COc1c[nH]c(N(C(=O)O)C(=O)[C@H]2CCN[C@@]2(O)[N+](=O)[O-])c1 | 0.0 |

C7H11F3O (±0.2 kcal/mol):

| isomer | ΔH relative to the lowest isomer listed (kcal/mol) |
| --- | --- |
| CO[C@H]1CCC[C@H]1C(F)(F)F | 2.9 |
| CO[C@H]1CCC[C@@H]1C(F)(F)F | 0.0 |

C9H9F3O (±0.2 kcal/mol):

| isomer | ΔH relative to the lowest isomer listed (kcal/mol) |
| --- | --- |
| C#CC/C=C/[C@H]1C[C@@H]1OC(F)(F)F | 0.0 |
| C#CC/C=C\[C@H]1C[C@H]1OC(F)(F)F | 2.2 |
| C#CC/C=C\[C@H]1C[C@@H]1OC(F)(F)F | 1.2 |
| C#CC/C=C/[C@H]1C[C@H]1OC(F)(F)F | 0.2 |

C5H10N2O (±0.4 kcal/mol):

| isomer | ΔH relative to the lowest isomer listed (kcal/mol) |
| --- | --- |
| N#CC[C@H](N)CCO | 13.5 |
| NC/C=C/C(=O)CN | 25.8 |
| CC(=O)/N=C/N(C)C | 10.1 |
| CC/C=N/C(=O)CN | 15.9 |
| C=CCC(=O)NCN | 11.3 |
| CCCC(=O)/N=C\N | 0.0 |
| N#CC[C@H](O)CCN | 12.2 |
| C=NC(=O)CN(C)C | 35.5 |